# Conformers (calculated, gas phase, atoms numbered as in the SMILES, hydrogens last, from a machine-learned potential, ±0.004 eV)

## CC[C@H]1CC[C@H](Oc2cccc(P(C)C)c2)[C@@H]2CSCC[C@@]2(O)N1

| conformer | shape | energy above the lowest (eV) |
| --- | --- | --- |
| 1 | C1-C2-C3-C4 63°; C5-C6-O7-C8 77°; C6-O7-C8-C9 1°; C11-C12-P13-C14 -54°; C21-C22-O23-H53 -175°; C6 on C17 equatorial; O23 on C22 axial; N24 on C22 equatorial | 0.000 |
| 2 | C1-C2-C3-C4 -58°; C5-C6-O7-C8 72°; C6-O7-C8-C9 10°; C11-C12-P13-C14 73°; C21-C22-O23-H53 -107° | 0.045 |
| 3 | C1-C2-C3-C4 61°; C5-C6-O7-C8 165°; C6-O7-C8-C9 -16°; C11-C12-P13-C14 123°; C21-C22-O23-H53 -50° | 0.059 |
| 4 | C1-C2-C3-C4 171°; C5-C6-O7-C8 161°; C6-O7-C8-C9 -7°; C11-C12-P13-C14 -59°; C21-C22-O23-H53 -50° | 0.062 |
| 5 | C1-C2-C3-C4 59°; C5-C6-O7-C8 162°; C6-O7-C8-C9 -10°; C11-C12-P13-C14 -59°; C21-C22-O23-H53 -50° | 0.065 |

## CC[C@H]1CC[C@@H](S(=O)(=O)CSC#N)C[C@H]1C(C)C

| conformer | shape | energy above the lowest (eV) |
| --- | --- | --- |
| 1 | C1-C2-C3-C4 51°; C5-C6-S7-O8 74°; C6-S7-C10-S11 65°; S7-C10-S11-C12 -90°; C14-C15-C16-C17 176°; C2 on C3 axial; S7 on C6 equatorial; C16 on C15 equatorial | 0.000 |
| 2 | C1-C2-C3-C4 57°; C5-C6-S7-O8 52°; C6-S7-C10-S11 -172°; S7-C10-S11-C12 87°; C14-C15-C16-C17 -61°; C2 on C3 axial; S7 on C6 equatorial; C16 on C15 equatorial | 0.060 |
| 3 | C1-C2-C3-C4 57°; C5-C6-S7-O8 71°; C6-S7-C10-S11 171°; S7-C10-S11-C12 -86°; C14-C15-C16-C17 -60°; C2 on C3 axial; S7 on C6 equatorial; C16 on C15 equatorial | 0.063 |
| 4 | C1-C2-C3-C4 54°; C5-C6-S7-O8 25°; C6-S7-C10-S11 64°; S7-C10-S11-C12 -87°; C14-C15-C16-C17 36°; C2 on C3 axial; S7 on C6 equatorial; C16 on C15 equatorial | 0.078 |
| 5 | C1-C2-C3-C4 55°; C5-C6-S7-O8 68°; C6-S7-C10-S11 -85°; S7-C10-S11-C12 -79°; C14-C15-C16-C17 -59°; C2 on C3 axial; S7 on C6 equatorial; C16 on C15 equatorial | 0.083 |

## CC[C@H]1CC[C@H](S(=O)(=O)Nc2cc(C(=O)OC)nnn2)OC1

| conformer | shape | energy above the lowest (eV) |
| --- | --- | --- |
| 1 | C1-C2-C3-C4 -59°; C5-C6-S7-O8 47°; C6-S7-N10-C11 -82°; S7-N10-C11-C12 3°; C12-C13-C14-O15 9°; C2 on C3 equatorial; S7 on C6 equatorial | 0.000 |
| 2 | C1-C2-C3-C4 65°; C5-C6-S7-O8 74°; C6-S7-N10-C11 -62°; S7-N10-C11-C12 -32°; C12-C13-C14-O15 -169°; C2 on C3 equatorial; S7 on C6 equatorial | 0.022 |
| 3 | C1-C2-C3-C4 56°; C5-C6-S7-O8 -74°; C6-S7-N10-C11 -70°; S7-N10-C11-C12 -164°; C12-C13-C14-O15 1°; C2 on C3 axial; S7 on C6 axial | 0.111 |
| 4 | C1-C2-C3-C4 59°; C5-C6-S7-O8 42°; C6-S7-N10-C11 -95°; S7-N10-C11-C12 26°; C12-C13-C14-O15 14° | 0.117 |
| 5 | C1-C2-C3-C4 63°; C5-C6-S7-O8 -57°; C6-S7-N10-C11 -55°; S7-N10-C11-C12 178°; C12-C13-C14-O15 178°; C2 on C3 equatorial; S7 on C6 equatorial | 0.136 |

## CC[C@H]1CC[C@H](S(N)(=O)=O)[C@@H]2SCC[C@]2(O)C1

| conformer | shape | energy above the lowest (eV) |
| --- | --- | --- |
| 1 | C1-C2-C3-C4 166°; C5-C6-S7-N8 -62°; C6-S7-N8-H29 -115°; C14-C15-O16-H36 55° | 0.000 |
| 2 | C1-C2-C3-C4 165°; C5-C6-S7-N8 -48°; C6-S7-N8-H29 -90°; C14-C15-O16-H36 75° | 0.004 |
| 3 | C1-C2-C3-C4 59°; C5-C6-S7-N8 -50°; C6-S7-N8-H29 74°; C14-C15-O16-H36 174° | 0.005 |
| 4 | C1-C2-C3-C4 165°; C5-C6-S7-N8 -57°; C6-S7-N8-H29 65°; C14-C15-O16-H36 -67° | 0.041 |
| 5 | C1-C2-C3-C4 -63°; C5-C6-S7-N8 63°; C6-S7-N8-H29 -119°; C14-C15-O16-H36 54° | 0.065 |

## CC[C@H]1CC[C@@](S)(C(C)(C)C)N1

| conformer | shape | energy above the lowest (eV) |
| --- | --- | --- |
| 1 | C1-C2-C3-C4 67°; C5-C6-S7-H23 -175°; C5-C6-C8-C9 -62° | 0.000 |
| 2 | C1-C2-C3-C4 -178°; C5-C6-S7-H23 -39°; C5-C6-C8-C9 -180° | 0.004 |
| 3 | C1-C2-C3-C4 66°; C5-C6-S7-H23 -52°; C5-C6-C8-C9 -64° | 0.008 |
| 4 | C1-C2-C3-C4 -59°; C5-C6-S7-H23 -50°; C5-C6-C8-C9 180° | 0.031 |
| 5 | C1-C2-C3-C4 67°; C5-C6-S7-H23 -156°; C5-C6-C8-C9 -52° | 0.087 |

## CC[C@H]1CC[C@H]([Si](C)(C)CC)NC1

| conformer | shape | energy above the lowest (eV) |
| --- | --- | --- |
| 1 | C1-C2-C3-C4 63°; C5-C6-Si7-C8 -53°; C6-Si7-C10-C11 -56°; C2 on C3 equatorial; Si7 on C6 equatorial | 0.000 |
| 2 | C1-C2-C3-C4 63°; C5-C6-Si7-C8 71°; C6-Si7-C10-C11 -64°; C2 on C3 equatorial; Si7 on C6 equatorial | 0.011 |
| 3 | C1-C2-C3-C4 63°; C5-C6-Si7-C8 66°; C6-Si7-C10-C11 -176°; C2 on C3 equatorial; Si7 on C6 equatorial | 0.015 |
| 4 | C1-C2-C3-C4 66°; C5-C6-Si7-C8 168°; C6-Si7-C10-C11 176°; C2 on C3 equatorial; Si7 on C6 equatorial | 0.038 |
| 5 | C1-C2-C3-C4 173°; C5-C6-Si7-C8 -162°; C6-Si7-C10-C11 -66°; C2 on C3 equatorial; Si7 on C6 equatorial | 0.041 |